Computed geometry and vibrations (gas phase, Å, at the energy minimum)

**CC(C)(CB(O)O)c1cnco1, C7H12BNO3**

Vibrational wavenumbers, cm⁻¹: 17, 32, 64, 138, 162, 192, 251, 278, 293, 305, 324, 339, 431, 443, 488, 520, 541, 600, 632, 657, 715, 788, 836, 842, 849, 903, 934, 958, 969, 984, 1012, 1033, 1037, 1118, 1126, 1139, 1159, 1188, 1236, 1266, 1281, 1326, 1359, 1399, 1405, 1414, 1429, 1450, 1494, 1498, 1508, 1521, 1555, 1641, 3005, 3029, 3037, 3046, 3105, 3110, 3117, 3141, 3278, 3282, 3845, 3894
Zero-point energy: 122.9 kcal/mol
Entropy at 298.15 K (vibrations below 60 cm^-1 counted as 60): 454.3 J/(mol K)
Rotational constants (GHz): 1.221, 0.770, 0.628

24
C7H12BNO3
O -0.17 1.95 0.22
C 0.72 -0.30 -0.18
H -3.14 -1.14 0.44
H 1.26 -2.38 -0.08
C -0.31 -0.48 -1.30
C 0.91 -1.60 0.60
H -0.02 -1.92 1.06
H 2.83 0.22 -0.03
C -0.47 2.73 1.29
O -2.19 -1.00 0.37
H -0.86 3.71 1.08
H 1.67 -1.47 1.38
C 0.23 0.91 2.11
C 0.28 0.77 0.77
B -1.82 -0.75 -0.91
H 0.49 0.20 2.87
C 2.06 0.12 -0.80
H 1.97 1.06 -1.33
N -0.26 2.18 2.43
H -2.50 -0.54 -2.74
H 0.03 -1.30 -1.94
O -2.82 -0.74 -1.86
H -0.29 0.41 -1.95
H 2.39 -0.64 -1.51

**CC(C)(CB(O)O)c1cnsc1, C7H12BNO2S**

Vibrational wavenumbers, cm⁻¹: 26, 36, 48, 127, 163, 196, 260, 272, 282, 312, 338, 353, 426, 432, 447, 478, 509, 548, 567, 643, 676, 690, 796, 806, 810, 838, 871, 893, 908, 955, 961, 966, 982, 1030, 1041, 1104, 1126, 1179, 1226, 1248, 1274, 1288, 1378, 1388, 1400, 1406, 1410, 1424, 1468, 1493, 1497, 1510, 1520, 1570, 3025, 3028, 3034, 3079, 3103, 3108, 3112, 3134, 3196, 3247, 3862, 3867
Zero-point energy: 120.6 kcal/mol
Entropy at 298.15 K (vibrations below 60 cm^-1 counted as 60): 462.3 J/(mol K)
Rotational constants (GHz): 1.051, 0.659, 0.547

24
C7H12BNO2S
H 2.36 -1.08 0.32
S -0.20 -1.01 -3.35
H 2.52 1.35 -0.25
C 0.27 0.01 -1.10
C -0.44 0.92 -1.93
H 1.78 -0.62 1.93
N -0.76 0.52 -3.14
H 0.85 -1.77 0.96
C 1.47 -0.87 0.91
H -0.75 1.92 -1.63
C 0.48 -1.15 -1.80
C 1.61 1.54 0.33
O -1.55 -1.73 1.38
H -2.30 -2.31 1.23
C 0.70 0.31 0.32
H -3.59 -0.63 0.32
H -0.94 1.60 0.90
H -0.26 0.66 2.22
B -1.74 -0.43 0.99
H 1.89 1.78 1.35
C -0.57 0.61 1.17
O -2.91 0.03 0.44
H 0.98 -2.05 -1.47
H 1.11 2.41 -0.10

**CC(C)(CBr)OC#Cc1cnc(C(N)=O)c(F)c1[N+](=O)[O-], C12H11BrFN3O4**

Vibrational wavenumbers, cm⁻¹: 14, 20, 25, 30, 45, 58, 81, 101, 116, 144, 159, 169, 204, 223, 226, 246, 249, 266, 294, 311, 322, 340, 342, 386, 402, 433, 445, 455, 496, 518, 551, 587, 591, 607, 620, 647, 674, 694, 731, 756, 760, 799, 820, 845, 893, 913, 937, 949, 977, 985, 1029, 1095, 1122, 1177, 1200, 1209, 1234, 1253, 1269, 1306, 1325, 1380, 1400, 1406, 1412, 1427, 1459, 1469, 1488, 1491, 1503, 1514, 1517, 1587, 1598, 1604, 1647, 1774, 2328, 3048, 3056, 3100, 3131, 3136, 3140, 3154, 3168, 3198, 3603, 3750
Zero-point energy: 141.8 kcal/mol
Entropy at 298.15 K (vibrations below 60 cm^-1 counted as 60): 640.8 J/(mol K)
Rotational constants (GHz): 0.522, 0.110, 0.103

32
C12H11BrFN3O4
C -4.69 -2.55 1.02
H -1.22 -0.55 3.04
C 3.11 0.47 -1.52
C 2.98 1.66 -0.58
C -1.62 -0.86 2.09
H 0.94 2.03 -1.21
H 3.86 -0.22 -1.13
H 4.65 2.78 -1.29
N -0.74 -0.85 -1.53
H 2.17 -0.05 -1.64
Br 1.49 4.07 0.07
C 1.88 2.57 -1.10
H -6.05 -3.08 2.42
N -5.16 -2.65 2.28
H -4.62 -2.29 3.04
H 5.03 1.65 0.02
O -5.28 -2.95 0.03
C 1.46 0.57 0.84
C -0.87 -0.61 0.92
C 4.29 2.36 -0.35
C -3.35 -1.88 0.94
C -2.69 -1.68 -0.28
C -1.46 -1.05 -0.26
H 4.18 3.16 0.37
C 0.39 0.03 0.93
H 2.18 2.99 -2.05
O -0.68 0.30 -1.95
O -0.24 -1.83 -2.04
O 2.61 1.16 0.76
F -3.18 -2.06 -1.44
H 3.44 0.82 -2.50
N -2.79 -1.47 2.08

**CC(C)(CBr)O/N=C(/OC(F)(F)F)c1nc(F)no1, C8H8BrF4N3O3**

Vibrational wavenumbers, cm⁻¹: 13, 14, 29, 36, 67, 73, 94, 138, 153, 168, 196, 206, 217, 246, 274, 306, 318, 329, 359, 362, 414, 450, 474, 506, 509, 551, 558, 622, 627, 683, 700, 719, 735, 774, 797, 817, 869, 901, 939, 953, 965, 979, 1014, 1030, 1065, 1093, 1127, 1204, 1223, 1245, 1248, 1257, 1301, 1303, 1323, 1379, 1406, 1424, 1443, 1465, 1487, 1495, 1502, 1519, 1575, 1619, 1688, 3048, 3055, 3104, 3129, 3136, 3140, 3151, 3173
Zero-point energy: 110.8 kcal/mol
Entropy at 298.15 K (vibrations below 60 cm^-1 counted as 60): 587.8 J/(mol K)
Rotational constants (GHz): 0.306, 0.219, 0.162

27
C8H8BrF4N3O3
C -1.55 1.87 -0.60
F -1.16 -1.33 2.95
H -0.54 1.75 1.91
C 0.05 2.36 1.22
H 1.84 2.56 -0.82
H -1.91 2.89 -0.63
C -1.64 -2.13 2.00
F -2.08 -3.23 2.57
F -2.64 -1.52 1.40
H 0.73 2.20 -2.16
N 2.58 -2.37 -1.96
Br -1.89 1.11 -2.35
N -0.31 -0.34 0.51
C 2.20 -3.52 -1.47
C 0.99 -2.21 -0.48
H -2.14 1.28 0.10
H -0.29 3.39 1.28
C -0.01 -1.57 0.39
H 1.09 2.32 1.53
C -0.08 1.84 -0.20
O -0.66 -2.52 1.13
H 0.50 3.66 -1.18
C 0.80 2.61 -1.16
O 0.43 0.49 -0.29
F 2.74 -4.63 -1.86
N 1.21 -3.49 -0.54
O 1.76 -1.48 -1.28

**CC(C)(CBr)c1ccc2ncccc2c1, C13H14BrN**

Vibrational wavenumbers, cm⁻¹: 30, 42, 100, 154, 174, 179, 220, 241, 258, 313, 322, 347, 366, 403, 442, 461, 485, 502, 542, 565, 618, 656, 676, 699, 785, 786, 808, 833, 853, 886, 901, 919, 954, 964, 968, 975, 990, 998, 1030, 1048, 1103, 1135, 1149, 1170, 1182, 1210, 1248, 1264, 1275, 1291, 1321, 1360, 1386, 1405, 1412, 1421, 1462, 1476, 1494, 1496, 1500, 1510, 1523, 1539, 1615, 1640, 1674, 3034, 3039, 3092, 3109, 3114, 3122, 3130, 3158, 3164, 3178, 3179, 3194, 3207, 3207
Zero-point energy: 149.6 kcal/mol
Entropy at 298.15 K (vibrations below 60 cm^-1 counted as 60): 481.2 J/(mol K)
Rotational constants (GHz): 0.834, 0.258, 0.241

29
C13H14BrN
H -1.25 -1.30 0.20
C 1.73 -0.91 -2.28
C -0.91 2.02 0.92
H 2.31 -1.71 -2.73
H -3.24 3.77 2.37
Br 0.23 -0.60 -3.48
C 0.50 -0.15 -0.24
C -1.49 0.74 0.84
C -2.80 0.58 1.35
H 2.38 -1.73 0.97
C 0.40 2.20 0.41
C 2.61 -1.47 -0.06
C -3.43 1.66 1.90
H 3.20 -2.28 -0.49
H -0.36 -2.55 -1.45
H 2.31 0.01 -2.30
C 0.56 -2.61 -0.87
H 2.07 1.31 -0.53
C -0.77 -0.33 0.25
C 1.08 1.14 -0.15
H -4.43 1.59 2.31
H 0.33 -2.93 0.14
N -1.54 3.09 1.47
H 0.84 3.18 0.47
H 3.22 -0.57 -0.06
H 1.19 -3.37 -1.33
C -2.75 2.90 1.94
H -3.28 -0.39 1.30
C 1.31 -1.28 -0.86

**CC(C)(CBr)c1cccnn1, C8H11BrN2**

Vibrational wavenumbers, cm⁻¹: 43, 52, 145, 168, 221, 246, 268, 307, 318, 335, 376, 408, 453, 532, 576, 639, 683, 752, 771, 825, 854, 914, 955, 960, 980, 1011, 1032, 1037, 1067, 1110, 1131, 1160, 1169, 1190, 1223, 1269, 1288, 1335, 1396, 1416, 1423, 1465, 1473, 1494, 1499, 1510, 1525, 1602, 1625, 3035, 3039, 3097, 3109, 3114, 3127, 3138, 3175, 3194, 3209, 3224
Zero-point energy: 112.5 kcal/mol
Entropy at 298.15 K (vibrations below 60 cm^-1 counted as 60): 432.3 J/(mol K)
Rotational constants (GHz): 1.146, 0.586, 0.493

22
C8H11BrN2
H -1.27 -1.90 -1.89
Br 0.11 -3.01 -0.16
H -2.20 0.46 0.86
H -1.37 1.73 -1.15
H -0.29 0.18 2.18
N 1.55 0.44 -0.63
N 2.71 0.85 -0.12
C 1.76 0.81 2.08
C 0.50 0.21 0.17
C -0.74 -0.26 -0.57
H -0.29 0.96 -2.31
H -1.72 -1.23 1.12
C 0.57 0.38 1.55
C -0.41 -1.54 -1.33
H 3.78 1.36 1.54
H 0.44 -1.38 -1.99
C -1.12 0.79 -1.63
H 1.90 0.96 3.14
C -1.93 -0.47 0.36
C 2.81 1.03 1.19
H -2.79 -0.81 -0.22
H -1.99 0.45 -2.19